# Electron affinities of radicals (computed, gas phase, 298.15 K, ±0.5 kcal/mol)

{"radical": "C=C(C)C1CC1C=C[CH]C(C)=O", "anion": "C=C(C)C1CC1C=C[CH-]C(C)=O", "electron_affinity_kcal_per_mol": 39.6}
{"radical": "[CH2]C(=O)CC=CC1CC1C(=C)C", "anion": "C=C(C)C1CC1C=CCC([CH2-])=O", "electron_affinity_kcal_per_mol": 46.9}